Relaxed molecules, computed positions (Å). Atoms in the order of the SMILES, hydrogens last

## C=C(/C=C/c1ccc(C)cc1)CF

atom  x (Å)   y (Å)   z (Å)
C1    3.060   1.721   2.735
C2    2.630   1.551   1.476
C3    1.404   0.820   1.190
C4    0.910   0.593   -0.039
C5    -0.312  -0.147  -0.359
C6    -0.611  -0.412  -1.699
C7    -1.747  -1.124  -2.058
C8    -2.632  -1.594  -1.088
C9    -3.875  -2.343  -1.478
C10   -2.338  -1.328  0.250
C11   -1.203  -0.617  0.612
C12   3.396   2.103   0.312
F13   4.530   2.775   0.728
H14   2.496   1.316   3.562
H15   3.970   2.260   2.948
H16   0.882   0.438   2.061
H17   1.449   0.967   -0.903
H18   0.064   -0.058  -2.469
H19   -1.950  -1.318  -3.103
H20   -4.319  -2.840  -0.619
H21   -3.656  -3.096  -2.234
H22   -4.620  -1.665  -1.895
H23   -3.011  -1.682  1.020
H24   -1.016  -0.426  1.659
H25   2.785   2.806   -0.255
H26   3.715   1.300   -0.354

Double bonds: C1=C2, C3=C4
Aromatic bonds: C5:C6, C5:C11, C6:C7, C7:C8, C8:C10, C10:C11

## Nc1ccc([C@H](O)/C=C\C(=O)[N+](=O)[O-])cc1

atom  x (Å)   y (Å)   z (Å)
N1    4.198   -1.173  -0.357
C2    2.813   -1.029  -0.344
C3    2.115   -0.969  0.864
C4    0.729   -0.889  0.873
C5    0.008   -0.872  -0.318
C6    -1.501  -0.773  -0.314
O7    -2.103  -1.699  -1.214
C8    -1.915  0.575   -0.821
C9    -2.156  1.693   -0.119
C10   -2.070  1.736   1.333
O11   -1.679  0.932   2.114
N12   -2.591  3.085   1.943
O13   -2.767  3.095   3.141
O14   -2.762  4.020   1.173
C15   0.708   -0.933  -1.525
C16   2.090   -1.013  -1.540
H17   4.648   -0.850  -1.197
H18   4.664   -0.834  0.468
H19   2.660   -0.992  1.798
H20   0.202   -0.835  1.816
H21   -1.864  -0.926  0.701
H22   -1.751  -2.567  -1.010
H23   -2.013  0.623   -1.900
H24   -2.442  2.605   -0.617
H25   0.161   -0.936  -2.459
H26   2.619   -1.073  -2.483

Double bonds: C8=C9, C10=O11, N12=O13
Aromatic bonds: C2:C3, C2:C16, C3:C4, C4:C5, C5:C15, C15:C16